# Calculated bond strengths of Clc1cccc(NCBr)c1 (gas phase, 298.15 K, from a machine-learned potential, ±2 kJ/mol)

bond: radicals formed; bond dissociation enthalpy (kJ/mol)
C-Br: [CH2]Nc1cccc(Cl)c1 + [Br] (bromine atom); 272.0
C-N: [NH]c1cccc(Cl)c1 + [CH2]Br; 321.8
N-H: Clc1cccc([N]CBr)c1 + [H] (hydrogen atom); 386.5
C-H: Clc1cccc(N[CH]Br)c1 + [H] (hydrogen atom); 402.8
C-Cl: [Cl] (chlorine atom) + BrCNc1c[c]ccc1; 405.4
C-N: Clc1c[c]ccc1 + [NH]CBr; 433.7
C-H: Clc1c[c]cc(NCBr)c1 + [H] (hydrogen atom); 472.7
C-H: Clc1cc[c]c(NCBr)c1 + [H] (hydrogen atom); 475.3
C-H: Clc1[c]c(NCBr)ccc1 + [H] (hydrogen atom); 479.8
C-H: Clc1[c]ccc(NCBr)c1 + [H] (hydrogen atom); 483.3